## Conformers of C[C@H]1CC[C@H](O)C1=O, computed (gas phase, atoms numbered as in the SMILES, hydrogens last, machine-learned potential, ±0.1 kcal/mol)

| conformer | shape | relative energy (kcal/mol) |
| --- | --- | --- |
| 1 | C4-C5-O6-H18 -143°; hydrogen bond O6-H···O8 2.27 Å | 0.00 |
| 2 | C4-C5-O6-H18 -168° | 2.61 |

18
C[C@H]1CC[C@H](O)C1=O conformer 1, 0.00 kcal/mol
C 0.6839 -2.1092 0.3688
C 0.7303 -0.5961 0.2419
C 0.5721 -0.0231 -1.1734
C -0.0547 1.3632 -0.9622
C -1.0858 1.0860 0.1197
O -1.5522 2.2100 0.8105
C -0.3635 0.1054 1.0268
O -0.6087 -0.0141 2.2039
H -0.2317 -2.5026 -0.0737
H 1.5296 -2.5658 -0.1434
H 0.7118 -2.4051 1.4160
H 1.6656 -0.2267 0.6752
H 1.5133 0.0194 -1.7168
H -0.1109 -0.6534 -1.7479
H 0.6842 2.0662 -0.5730
H -0.4880 1.7844 -1.8657
H -1.9212 0.5289 -0.3331
H -1.6742 1.9325 1.7263

18
C[C@H]1CC[C@H](O)C1=O conformer 2, 2.61 kcal/mol
C 1.0633 -0.4007 1.7432
C -0.2682 -0.1957 1.0185
C -0.3884 1.1870 0.3678
C 0.2678 1.0202 -1.0126
C -0.1635 -0.3590 -1.4699
O -1.4467 -0.2524 -2.0759
C -0.3399 -1.1469 -0.1647
O -0.5547 -2.3347 -0.1210
H 1.1319 0.2751 2.5940
H 1.9084 -0.1982 1.0841
H 1.1511 -1.4248 2.1011
H -1.0855 -0.4188 1.7029
H 0.0841 1.9667 0.9633
H -1.4380 1.4484 0.2390
H -0.0311 1.7847 -1.7261
H 1.3545 1.0456 -0.9225
H 0.5448 -0.8522 -2.1381
H -1.7900 -1.1442 -2.1831